**Bond dissociation enthalpies, computed (gas phase, 298.15 K, some bonds left out, machine-learned potential, ±0.5 kcal/mol)**

COC(=O)CCC(Br)C(F)(F)F:

bond	radicals formed	bond dissociation enthalpy (kcal/mol)
C-O	methyl radical, [CH3] + [O]C(=O)CCC(Br)C(F)(F)F	89.5
C-O	methoxy radical, C[O] + O=[C]CCC(Br)C(F)(F)F	101.6
C-C	CO[C]=O + [CH2]CC(Br)C(F)(F)F	95.2
C-C	[CH2]C(=O)OC + [CH2]C(Br)C(F)(F)F	86.2
C-C	[CH2]CC(=O)OC + FC(F)(F)[CH]Br	92.0
C-Br	COC(=O)CC[CH]C(F)(F)F + bromine atom, [Br]	68.9
C-C	COC(=O)CC[CH]Br + F[C](F)F	95.8
C-F	COC(=O)CCC(Br)[C](F)F + fluorine atom, [F]	124.4
C-H	[CH2]OC(=O)CCC(Br)C(F)(F)F + hydrogen atom, [H]	99.7
C-H	COC(=O)[CH]CC(Br)C(F)(F)F + hydrogen atom, [H]	95.6
C-H	COC(=O)C[CH]C(Br)C(F)(F)F + hydrogen atom, [H]	98.9
C-H	COC(=O)CC[C](Br)C(F)(F)F + hydrogen atom, [H]	99.9

COC(=O)CCC(Br)c1ccc(C)cc1:

bond	radicals formed	bond dissociation enthalpy (kcal/mol)
C-O	methyl radical, [CH3] + Cc1ccc(C(Br)CCC([O])=O)cc1	88.5
C-O	methoxy radical, C[O] + Cc1ccc(C(Br)CC[C]=O)cc1	101.0
C-C	CO[C]=O + [CH2]CC(Br)c1ccc(C)cc1	94.9
C-C	[CH2]C(=O)OC + [CH2]C(Br)c1ccc(C)cc1	85.2
C-C	[CH2]CC(=O)OC + Cc1ccc([CH]Br)cc1	79.3
C-Br	COC(=O)CC[CH]c1ccc(C)cc1 + bromine atom, [Br]	60.0
C-C	COC(=O)CC[CH]Br + Cc1cc[c]cc1	102.5
C-C	COC(=O)CCC(Br)c1cc[c]cc1 + methyl radical, [CH3]	103.5
C-H	[CH2]OC(=O)CCC(Br)c1ccc(C)cc1 + hydrogen atom, [H]	99.5
C-H	COC(=O)[CH]CC(Br)c1ccc(C)cc1 + hydrogen atom, [H]	95.1
C-H	COC(=O)C[CH]C(Br)c1ccc(C)cc1 + hydrogen atom, [H]	97.4
C-H	COC(=O)CC[C](Br)c1ccc(C)cc1 + hydrogen atom, [H]	88.8
C-H	COC(=O)CCC(Br)c1[c]cc(C)cc1 + hydrogen atom, [H]	113.1
C-H	COC(=O)CCC(Br)c1c[c]c(C)cc1 + hydrogen atom, [H]	112.7
C-H	[CH2]c1ccc(C(Br)CCC(=O)OC)cc1 + hydrogen atom, [H]	89.3

COC(=O)CCCBr:

bond	radicals formed	bond dissociation enthalpy (kcal/mol)
C-O	methyl radical, [CH3] + [O]C(=O)CCCBr	88.6
C-O	methoxy radical, C[O] + O=[C]CCCBr	101.0
C-C	CO[C]=O + [CH2]CCBr	94.9
C-C	[CH2]C(=O)OC + [CH2]CBr	84.9
C-C	[CH2]CC(=O)OC + [CH2]Br	90.8
C-Br	[CH2]CCC(=O)OC + bromine atom, [Br]	72.4
C-H	[CH2]OC(=O)CCCBr + hydrogen atom, [H]	99.6
C-H	COC(=O)[CH]CCBr + hydrogen atom, [H]	95.3
C-H	COC(=O)C[CH]CBr + hydrogen atom, [H]	97.5
C-H	COC(=O)CC[CH]Br + hydrogen atom, [H]	99.2

COC(Br)CCN:

bond	radicals formed	bond dissociation enthalpy (kcal/mol)
C-O	methyl radical, [CH3] + NCCC([O])Br	84.2
C-O	methoxy radical, C[O] + NCC[CH]Br	89.2
C-Br	CO[CH]CCN + bromine atom, [Br]	71.1
C-C	CO[CH]Br + [CH2]CN	90.7
C-C	[CH2]C(Br)OC + [CH2]N	81.4
C-N	[CH2]CC(Br)OC + amino radical, [NH2]	86.4
C-H	[CH2]OC(Br)CCN + hydrogen atom, [H]	98.4
C-H	CO[C](Br)CCN + hydrogen atom, [H]	96.3
C-H	COC(Br)C[CH]N + hydrogen atom, [H]	91.1
N-H	COC(Br)CC[NH] + hydrogen atom, [H]	99.5

COCC(Br)CCN:

bond	radicals formed	bond dissociation enthalpy (kcal/mol)
C-O	methyl radical, [CH3] + NCCC(Br)C[O]	84.0
C-O	methoxy radical, C[O] + [CH2]C(Br)CCN	83.5
C-C	[CH2]OC + NCC[CH]Br	86.1
C-Br	COC[CH]CCN + bromine atom, [Br]	72.0
C-C	COC[CH]Br + [CH2]CN	91.5
C-C	[CH2]C(Br)COC + [CH2]N	81.5
C-N	[CH2]CC(Br)COC + amino radical, [NH2]	86.3
C-H	[CH2]OCC(Br)CCN + hydrogen atom, [H]	97.2
C-H	CO[CH]C(Br)CCN + hydrogen atom, [H]	91.4
C-H	COC[C](Br)CCN + hydrogen atom, [H]	97.1
C-H	COCC(Br)[CH]CN + hydrogen atom, [H]	96.9
C-H	COCC(Br)C[CH]N + hydrogen atom, [H]	91.7
N-H	COCC(Br)CC[NH] + hydrogen atom, [H]	99.6

COCC(Br)CCN(C)C:

bond	radicals formed	bond dissociation enthalpy (kcal/mol)
C-O	methyl radical, [CH3] + CN(C)CCC(Br)C[O]	83.2
C-O	methoxy radical, C[O] + [CH2]C(Br)CCN(C)C	83.8
C-C	[CH2]OC + CN(C)CC[CH]Br	86.9
C-Br	COC[CH]CCN(C)C + bromine atom, [Br]	72.9
C-C	COC[CH]Br + [CH2]CN(C)C	91.4
C-C	[CH2]C(Br)COC + [CH2]N(C)C	80.8
C-N	[CH2]CC(Br)COC + C[N]C	80.4
C-N	C[N]CCC(Br)COC + methyl radical, [CH3]	78.3
C-H	[CH2]OCC(Br)CCN(C)C + hydrogen atom, [H]	96.2
C-H	CO[CH]C(Br)CCN(C)C + hydrogen atom, [H]	91.8
C-H	COC[C](Br)CCN(C)C + hydrogen atom, [H]	97.8
C-H	COCC(Br)[CH]CN(C)C + hydrogen atom, [H]	96.3
C-H	COCC(Br)C[CH]N(C)C + hydrogen atom, [H]	92.3
C-H	[CH2]N(C)CCC(Br)COC + hydrogen atom, [H]	94.9

COCCC(Br)CCO:

bond	radicals formed	bond dissociation enthalpy (kcal/mol)
C-O	methyl radical, [CH3] + [O]CCC(Br)CCO	83.6
C-O	methoxy radical, C[O] + [CH2]CC(Br)CCO	85.2
C-C	[CH2]OC + [CH2]C(Br)CCO	83.7
C-C	[CH2]COC + OCC[CH]Br	89.6
C-Br	COCC[CH]CCO + bromine atom, [Br]	69.0
C-C	COCC[CH]Br + [CH2]CO	89.0
C-C	[CH2]C(Br)CCOC + [CH2]O	83.4
C-O	[CH2]CC(Br)CCOC + hydroxyl radical, [OH]	93.3
C-H	[CH2]OCCC(Br)CCO + hydrogen atom, [H]	95.8
C-H	CO[CH]CC(Br)CCO + hydrogen atom, [H]	94.3
C-H	COC[CH]C(Br)CCO + hydrogen atom, [H]	97.4
C-H	COCC[C](Br)CCO + hydrogen atom, [H]	96.7
C-H	COCCC(Br)[CH]CO + hydrogen atom, [H]	94.6
C-H	COCCC(Br)C[CH]O + hydrogen atom, [H]	94.1
O-H	COCCC(Br)CC[O] + hydrogen atom, [H]	104.0

COCCC(C)Br:

bond	radicals formed	bond dissociation enthalpy (kcal/mol)
C-O	methyl radical, [CH3] + CC(Br)CC[O]	84.1
C-O	methoxy radical, C[O] + [CH2]CC(C)Br	86.9
C-C	[CH2]OC + [CH2]C(C)Br	85.6
C-C	[CH2]COC + C[CH]Br	90.7
C-C	COCC[CH]Br + methyl radical, [CH3]	90.4
C-Br	C[CH]CCOC + bromine atom, [Br]	72.4
C-H	[CH2]OCCC(C)Br + hydrogen atom, [H]	96.5
C-H	CO[CH]CC(C)Br + hydrogen atom, [H]	95.3
C-H	COC[CH]C(C)Br + hydrogen atom, [H]	97.7
C-H	COCC[C](C)Br + hydrogen atom, [H]	97.6
C-H	[CH2]C(Br)CCOC + hydrogen atom, [H]	99.8